# Conformers of COCCC=C=Cc1ccc(F)cc1, computed (isolated molecules, atoms numbered as in the SMILES, hydrogens last, from a machine-learned potential, ±0.1 kcal/mol)

conformer: shape | ΔE (kcal/mol)
1: C1-O2-C3-C4 170°; O2-C3-C4-C5 -67°; C3-C4-C5-C6 -9°; C6-C7-C8-C9 -10° | 0.00
2: C1-O2-C3-C4 66°; O2-C3-C4-C5 58°; C3-C4-C5-C6 -104°; C6-C7-C8-C9 179° | 0.74
3: C1-O2-C3-C4 179°; O2-C3-C4-C5 -61°; C3-C4-C5-C6 -117°; C6-C7-C8-C9 3° | 0.93
4: C1-O2-C3-C4 179°; O2-C3-C4-C5 178°; C3-C4-C5-C6 3°; C6-C7-C8-C9 2° | 1.08
5: C1-O2-C3-C4 -178°; O2-C3-C4-C5 65°; C3-C4-C5-C6 -124°; C6-C7-C8-C9 2° | 1.87